## Reaction energies (calculated, isolated molecules, 298.15 K, ±0.8 kcal/mol)

reaction: reaction enthalpy (kcal/mol); Gibbs energy of reaction (kcal/mol); log10 K
CCOc1cccc(C#N)c1 + nitric acid, O[N+](=O)[O-] -> CCOc1cccc(C#N)c1[N+](=O)[O-] + water, O: -19.8; -18.7; 13.7
CCOc1cccc(C#N)c1 + chlorine, ClCl -> CCOc1cccc(C#N)c1Cl + hydrogen chloride, Cl: -25.5; -24.8; 18.2
CCOc1cccc(C#N)c1 + chlorine, ClCl -> CCOc1cc(C#N)ccc1Cl + hydrogen chloride, Cl: -27.2; -26.7; 19.6
CCOc1cccc(C#N)c1 + chlorine, ClCl -> N#Cc1cccc(OCCCl)c1 + hydrogen chloride, Cl: -26.3; -25.9; 19.0
CCOc1cccc(C(=O)O)c1 + chlorine, ClCl -> O=C(O)c1cccc(OCCCl)c1 + hydrogen chloride, Cl: -26.4; -26.0; 19.0
CCOc1cccc(C(=O)O)c1 + chlorine, ClCl -> CCOc1cc(C(=O)O)ccc1Cl + hydrogen chloride, Cl: -27.7; -27.2; 20.0
CCOc1cccc(C(=O)O)c1 + methylamine, CN -> CCOc1cccc(C(=O)NC)c1 + water, O: -5.8; -5.2; 3.8
CCOc1cccc(C(=O)O)c1 + nitric acid, O[N+](=O)[O-] -> CCOc1cccc(C(=O)O)c1[N+](=O)[O-] + water, O: -19.9; -18.4; 13.5
CCOc1cccc(C(C)(C)C)c1 + chlorine, ClCl -> CC(Cl)Oc1cccc(C(C)(C)C)c1 + hydrogen chloride, Cl: -32.8; -31.8; 23.3
CCOc1cccc(C(C)(C)C)c1 + nitric acid, O[N+](=O)[O-] -> CCOc1ccc([N+](=O)[O-])c(C(C)(C)C)c1 + water, O: -24.4; -22.9; 16.8
CCOc1cccc(C(C)(C)C)c1 + chlorine, ClCl -> CCOc1ccc(Cl)c(C(C)(C)C)c1 + hydrogen chloride, Cl: -25.9; -25.1; 18.4
CCOc1cccc(C(C)(C)C)c1 + chlorine, ClCl -> CCOc1cc(Cl)cc(C(C)(C)C)c1 + hydrogen chloride, Cl: -30.0; -29.6; 21.7
CCOc1cccc(C(N)=O)c1 + nitric acid, O[N+](=O)[O-] -> CCOc1ccc([N+](=O)[O-])c(C(N)=O)c1 + water, O: -25.2; -23.6; 17.3
CCOc1cccc(C(N)=O)c1 + nitric acid, O[N+](=O)[O-] -> CCOc1cccc(C(N)=O)c1[N+](=O)[O-] + water, O: -22.5; -21.1; 15.5
CCOc1cccc(C(N)=O)c1 + methane, C -> ethane, CC + COc1cccc(C(N)=O)c1: 5.9; 5.1; -3.8
CCOc1cccc(C(N)=O)c1 + chlorine, ClCl -> CCOc1cc(C(N)=O)ccc1Cl + hydrogen chloride, Cl: -27.8; -27.2; 20.0
CCOc1cccc(C)c1 + chlorine, ClCl -> Cc1cccc(OCCCl)c1 + hydrogen chloride, Cl: -27.0; -26.5; 19.4
CCOc1cccc(C)c1 + methane, C -> ethane, CC + COc1cccc(C)c1: 5.9; 5.2; -3.8
CCOc1cccc(C)c1 + nitric acid, O[N+](=O)[O-] -> CCOc1cc(C)cc([N+](=O)[O-])c1 + water, O: -31.5; -30.1; 22.1
CCOc1cccc(C)c1 + chlorine, ClCl -> CCOc1cccc(C)c1Cl + hydrogen chloride, Cl: -28.6; -27.4; 20.1
CCOc1cccc(CC)c1 + methane, C -> ethane, CC + CCc1cccc(OC)c1: 5.9; 5.1; -3.7
CCOc1cccc(CC)c1 + nitric acid, O[N+](=O)[O-] -> CCOc1cc(CC)cc([N+](=O)[O-])c1 + water, O: -31.6; -30.2; 22.1
CCOc1cccc(CC)c1 + chlorine, ClCl -> CCOc1cc(Cl)cc(CC)c1 + hydrogen chloride, Cl: -29.9; -29.4; 21.5
CCOc1cccc(CC)c1 + chlorine, ClCl -> CCOc1cccc(CCCl)c1 + hydrogen chloride, Cl: -29.0; -28.5; 20.9